Isomers (computed, isolated molecules, 298.15 K, ±1.9 kJ/mol)

C9H6ClF3O:

isomer: ΔH relative to the lowest isomer listed (kJ/mol)
O=C(CC(F)(F)F)c1cccc(Cl)c1: 0.0
O=C(CCl)c1ccc(C(F)(F)F)cc1: 12.1
FC(F)(F)[C@H]1O[C@@H]1c1ccc(Cl)cc1: 109.7
CC(=O)c1ccc(Cl)cc1C(F)(F)F: 15.9
FC(F)(F)Oc1cccc(/C=C/Cl)c1: 61.8

C14H18F3N3O:

C#C[C@]1(C(=C)C#N)[C@@H](C)CC(F)(F)[C@H](O)[C@H]1[C@@](N)(F)CN: 0.0
C#C[C@]1(C(=C)C#N)[C@@H](C)CC(F)(F)[C@H](O)[C@H]1[C@](N)(F)CN: 3.5
C#C[C@]1(C(=C)C#N)[C@H](C)CC(F)(F)[C@H](O)[C@H]1[C@@](N)(F)CN: 12.9
C#C[C@]1(C(=C)C#N)[C@@H](C)CC(F)(F)[C@@H](O)[C@@H]1[C@](N)(F)CN: 7.6

C9H15NO3:

CC[C@H]1CCN(OC(C)=O)C(=O)C1: 215.0
CC(C)[C@H]1CCN(C(=O)O)C(=O)C1: 13.1
COC(=O)[C@H]1CC(=O)N(C(C)C)C1: 86.0
CC(=O)ON1C[C@H](C(C)C)CC1=O: 222.6
CC(=O)O[C@H]1CC(=O)N(C(C)C)C1: 65.1
CC(C)(C)[C@H]1NC(=O)[C@@H]1CC(=O)O: 91.2
CC[C@H]1CCN(C(=O)OC)C(=O)C1: 92.3
CCN1CC[C@H](C(=O)OC)CC1=O: 94.2
CCN1CC[C@H](OC(C)=O)CC1=O: 72.3
COC(=O)N1C[C@H](C(C)C)CC1=O: 74.2
CC(C)(C)[C@H]1CC(=O)N(C(=O)O)C1: 0.0
CC(C)N1CC[C@H](C(=O)O)CC1=O: 48.9

C16H27N3O3SSi:

C[Si](C)(C)c1cccc(NS(=O)(=O)[C@H]2NC[C@@H]3CCCN[C@H]3O2)c1: 27.3
C[Si](C)(C)c1cccc(NS(=O)(=O)[C@H]2NC[C@H]3CCCN[C@H]3O2)c1: 17.8
C[Si](C)(C)c1cccc(NS(=O)(=O)[C@H]2NC[C@H]3CCCN[C@@H]3O2)c1: 5.9
C[Si](C)(C)c1cccc(NS(=O)(=O)[C@H]2NC[C@@H]3CCCN[C@@H]3O2)c1: 0.0